Heats of reaction, computed (gas phase, 298.15 K, machine-learned potential, ±3 kJ/mol)

| reaction | type | ΔH (kJ/mol) |
| --- | --- | --- |
| CC#CCCC[N+](=O)[O-] + ClCl → CC#CC(Cl)CC[N+](=O)[O-] + Cl | chlorination of a saturated carbon | -110.3 |
| CC#CCCC[N+](=O)[O-] + ClCl → CC#CCC(Cl)C[N+](=O)[O-] + Cl | chlorination of a saturated carbon | -118.7 |
| CC#CCCC[N+](=O)[O-] + [H][H] → CC=CCCC[N+](=O)[O-] | hydrogenation of the C#C bond to C=C | -162.2 |
| CC#CCCC[N+](=O)[O-] + 3 [H][H] → CC#CCCCN + 2 O | reduction of the nitro group with hydrogen | -426.5 |